Calculated heats of reaction (isolated molecules, 298.15 K, ±4 kJ/mol)

| reaction | type | ΔH (kJ/mol) | Gibbs energy of reaction (kJ/mol) | log10 K |
| --- | --- | --- | --- | --- |
| COC(=O)c1cnc(C(C)(C)C)nc1 + chlorine (ClCl) -> COC(=O)c1cnc(C(C)(C)CCl)nc1 + hydrogen chloride (Cl) | chlorination of a saturated carbon | -121.4 | -117.8 | 20.6 |
| COC(=O)c1cnc(C(C)(C)C)nc1 + water (O) -> CC(C)(C)c1ncc(C(=O)O)cn1 + methanol (CO) | hydrolysis of the C(=O)-O bond | 23.1 | 17.6 | -3.1 |
| COC(=O)c1cnc(C(C)(C)C)nc1 + nitric acid (O[N+](=O)[O-]) -> COC(=O)c1cnc(C(C)(C)C)nc1[N+](=O)[O-] + water (O) | nitration of the aromatic ring with nitric acid | -96.6 | -90.0 | 15.8 |
| COC(=O)c1cnc(C(C)(C)C)nc1 + chlorine (ClCl) -> CC(C)(C)c1ncc(C(=O)OCCl)cn1 + hydrogen chloride (Cl) | chlorination of a saturated carbon | -115.6 | -111.4 | 19.5 |
| COC(=O)c1cnc(C(C)(C)C)nc1 + chlorine (ClCl) -> COC(=O)c1cnc(C(C)(C)C)nc1Cl + hydrogen chloride (Cl) | chlorination of the aromatic ring | -110.2 | -106.9 | 18.7 |
| COC(=O)c1cnc(C(C)(C)C)nc1 + methane (C) -> ethane (CC) + COC(=O)c1cnc(C(C)C)nc1 | exchange of groups with methane | 18.7 | 12.3 | -2.2 |